Effects of one substituent (calculated, isolated molecules, 298.15 K, ±2 kJ/mol)

Bond dissociation enthalpy

substituent: molecule, product, bond dissociation enthalpy (kJ/mol)
- dimethylamino: CCC(O)CN(C)C, CCC([O])CN(C)C + [H], 441
- isopropyl: CCC(O)CC(C)C, CCC([O])CC(C)C + [H], 443
- ethyl: CCCC(O)CC, CCCC([O])CC + [H], 443
- hydroxy: CCC(O)CO, CCC([O])CO + [H], 443
- cyano: CCC(O)CC#N, CCC([O])CC#N + [H], 449
- phosphono: CCC(O)CP(=O)(O)O, CCC([O])CP(=O)(O)O + [H], 452
- methylsulfonyl: CCC(O)CS(C)(=O)=O, CCC([O])CS(C)(=O)=O + [H], 453
- carboxy: CCC(O)CC(=O)O, CCC([O])CC(=O)O + [H], 453

Deprotonation enthalpy

substituent: molecule, product, deprotonation enthalpy (kJ/mol)
- nitro: CC(=O)Oc1cccc(OC[N+](=O)[O-])c1, CC(=O)Oc1cccc(O[CH-][N+](=O)[O-])c1, 1456
- formyl: CC(=O)Oc1cccc(OCC=O)c1, CC(=O)Oc1cccc(O[CH-]C=O)c1, 1473
- acetyl: CC(=O)COc1cccc(OC(C)=O)c1, CC(=O)[CH-]Oc1cccc(OC(C)=O)c1, 1490
- methylsulfonyl: CC(=O)Oc1cccc(OCS(C)(=O)=O)c1, CC(=O)Oc1cccc(O[CH-]S(C)(=O)=O)c1, 1497
- carboxy: CC(=O)Oc1cccc(OCC(=O)O)c1, CC(=O)Oc1cccc(O[CH-]C(=O)O)c1, 1499
- cyano: CC(=O)Oc1cccc(OCC#N)c1, CC(=O)Oc1cccc(O[CH-]C#N)c1, 1505
- methoxycarbonyl: COC(=O)COc1cccc(OC(C)=O)c1, COC(=O)[CH-]Oc1cccc(OC(C)=O)c1, 1508
- carbamoyl: CC(=O)Oc1cccc(OCC(N)=O)c1, CC(=O)Oc1cccc(O[CH-]C(N)=O)c1, 1532

Hydrolysis of the C(=O)-N bond with O

substituent: molecule, product, reaction enthalpy (kJ/mol)
- fluoro: C=CCNC(=O)C(N)F, C=CCN + NC(F)C(=O)O, 34
- bromo: C=CCNC(=O)C(N)Br, C=CCN + NC(Br)C(=O)O, 36
- formyl: C=CCNC(=O)C(N)C=O, C=CCN + NC(C=O)C(=O)O, 38
- methoxy: C=CCNC(=O)C(N)OC, C=CCN + COC(N)C(=O)O, 41
- 4-nitrophenyl: C=CCNC(=O)C(N)c1ccc([N+](=O)[O-])cc1, C=CCN + NC(C(=O)O)c1ccc([N+](=O)[O-])cc1, 41
- acetoxy: C=CCNC(=O)C(N)OC(C)=O, C=CCN + CC(=O)OC(N)C(=O)O, 42
- hydroxy: C=CCNC(=O)C(N)O, C=CCN + NC(O)C(=O)O, 43
- dimethylamino: C=CCNC(=O)C(N)N(C)C, C=CCN + CN(C)C(N)C(=O)O, 43